## Bonds broken and formed (calculated, isolated molecules, 298.15 K, bond dissociation enthalpies in kJ/mol, ±2 kJ/mol)

ClCCC#Cc1ccc(Cl)cc1 + hydrogen fluoride, F -> FCCl + CC#Cc1ccc(Cl)cc1; broken C-C in ClCCC#Cc1ccc(Cl)cc1 311.0, F-H in hydrogen fluoride, F 570.3; formed C-F in FCCl 459.0, C-H in CC#Cc1ccc(Cl)cc1 369.8; ΔH 881.3 - 828.8 = 52.5 kJ/mol